Interaction energies (calculated, gas phase, molecules kept rigid in the shapes that they have in contact, zero with the same shapes far apart, ±0.4 kJ/mol)

**CC(C)CCBr and CCl (chloromethane), Br···H**

| distance (Å) | interaction energy (kJ/mol) |
| --- | --- |
| 2.54 | -7.6 |
| 2.74 | -14.3 |
| 2.94 | -15.8 |
| 3.14 | -14.9 |
| 3.34 | -13.1 |
| 3.64 | -10.2 |
| 3.94 | -7.8 |
| 4.44 | -4.9 |
| 4.94 | -3.2 |
| 5.94 | -1.5 |
| 6.94 | -0.9 |
| 8.94 | -0.3 |

**C/C=C/N(C)C and CBr (bromomethane), H···Br**

| distance (Å) | interaction energy (kJ/mol) |
| --- | --- |
| 2.62 | -6.9 |
| 2.82 | -13.6 |
| 3.02 | -15.1 |
| 3.22 | -14.3 |
| 3.42 | -12.5 |
| 3.72 | -9.7 |
| 4.02 | -7.3 |
| 4.52 | -4.5 |
| 5.02 | -2.8 |
| 6.02 | -1.3 |
| 7.02 | -0.7 |
| 9.02 | -0.2 |

**O[SiH2]OCS and N (ammonia), H···N**

| distance (Å) | interaction energy (kJ/mol) |
| --- | --- |
| 1.43 | -19.2 |
| 1.63 | -43.0 |
| 1.83 | -48.2 |
| 2.03 | -45.4 |
| 2.23 | -39.6 |
| 2.53 | -30.2 |
| 2.83 | -22.3 |
| 3.33 | -13.1 |
| 3.83 | -7.7 |
| 4.83 | -3.0 |
| 5.83 | -1.2 |
| 7.83 | -0.3 |